Calculated conformers (gas phase, atoms numbered as in the SMILES, hydrogens last, machine-learned potential, ±0.4 kJ/mol)

O=C(Cc1ccco1)C(=O)Cc1ccco1

conformer: shape, ΔE (kJ/mol)
1: O1-C2-C3-C4 -116°; C2-C3-C4-C5 -105°; O1-C2-C9-O10 -149°; C2-C9-C11-C12 68°; C9-C11-C12-C13 35°, 0.0
2: O1-C2-C3-C4 -114°; C2-C3-C4-C5 -94°; O1-C2-C9-O10 -144°; C2-C9-C11-C12 67°; C9-C11-C12-C13 -95°, 0.2
3: O1-C2-C3-C4 -105°; C2-C3-C4-C5 112°; O1-C2-C9-O10 -138°; C2-C9-C11-C12 78°; C9-C11-C12-C13 112°, 4.5
4: O1-C2-C3-C4 2°; C2-C3-C4-C5 -104°; O1-C2-C9-O10 -162°; C2-C9-C11-C12 72°; C9-C11-C12-C13 -96°, 6.1

O=C(Cc1ccncc1)C(=O)CC1CCC1

1: O1-C2-C3-C4 -108°; C2-C3-C4-C5 -107°; O1-C2-C10-O11 -154°; C2-C10-C12-C13 70°; C10-C12-C13-C14 64°, 0.0
2: O1-C2-C3-C4 102°; C2-C3-C4-C5 91°; O1-C2-C10-O11 160°; C2-C10-C12-C13 -90°; C10-C12-C13-C14 -55°, 3.3
3: O1-C2-C3-C4 98°; C2-C3-C4-C5 95°; O1-C2-C10-O11 170°; C2-C10-C12-C13 -177°; C10-C12-C13-C14 70°, 4.7
4: O1-C2-C3-C4 104°; C2-C3-C4-C5 -78°; O1-C2-C10-O11 159°; C2-C10-C12-C13 -175°; C10-C12-C13-C14 172°, 4.9
5: O1-C2-C3-C4 100°; C2-C3-C4-C5 98°; O1-C2-C10-O11 168°; C2-C10-C12-C13 175°; C10-C12-C13-C14 -71°, 5.0

O=C(O)CC(=O)C(=O)CCCl

1: O1-C2-O3-H12 0°; O1-C2-C4-C5 3°; C2-C4-C5-O6 -118°; C4-C5-C7-O8 26°; C5-C7-C9-C10 -177°, 0.0
2: O1-C2-O3-H12 0°; O1-C2-C4-C5 6°; C2-C4-C5-O6 -117°; C4-C5-C7-O8 22°; C5-C7-C9-C10 -166°, 0.3
3: O1-C2-O3-H12 0°; O1-C2-C4-C5 6°; C2-C4-C5-O6 -118°; C4-C5-C7-O8 24°; C5-C7-C9-C10 68°, 2.8
4: O1-C2-O3-H12 0°; O1-C2-C4-C5 9°; C2-C4-C5-O6 -118°; C4-C5-C7-O8 23°; C5-C7-C9-C10 172°, 3.1
5: O1-C2-O3-H12 0°; O1-C2-C4-C5 -11°; C2-C4-C5-O6 113°; C4-C5-C7-O8 -25°; C5-C7-C9-C10 -76°, 5.1

O=C(O)CC(=O)C(=O)CO

1: O1-C2-O3-H11 0°; O1-C2-C4-C5 -3°; C2-C4-C5-O6 116°; C4-C5-C7-O8 -23°; C5-C7-C9-O10 177°; hydrogen bond O10-H···O8 2.09 Å, 0.0
2: O1-C2-O3-H11 -1°; O1-C2-C4-C5 160°; C2-C4-C5-O6 120°; C4-C5-C7-O8 -9°; C5-C7-C9-O10 180°; hydrogen bond O10-H···O8 2.08 Å, 4.8
3: O1-C2-O3-H11 0°; O1-C2-C4-C5 -8°; C2-C4-C5-O6 110°; C4-C5-C7-O8 -8°; C5-C7-C9-O10 57°; hydrogen bond O10-H···O6 2.14 Å, 10.1

O=C(O)CCC(=O)C(=O)COc1ccccc1

1: O1-C2-O3-H18 -1°; O1-C2-C4-C5 -12°; C2-C4-C5-C6 59°; C4-C5-C6-O7 52°; C5-C6-C8-O9 -24°, 0.0
2: O1-C2-O3-H18 -6°; O1-C2-C4-C5 3°; C2-C4-C5-C6 57°; C4-C5-C6-O7 -142°; C5-C6-C8-O9 34°, 8.6
3: O1-C2-O3-H18 -1°; O1-C2-C4-C5 16°; C2-C4-C5-C6 68°; C4-C5-C6-O7 6°; C5-C6-C8-O9 -49°, 9.8
4: O1-C2-O3-H18 0°; O1-C2-C4-C5 7°; C2-C4-C5-C6 -175°; C4-C5-C6-O7 5°; C5-C6-C8-O9 48°, 10.5
5: O1-C2-O3-H18 -1°; O1-C2-C4-C5 158°; C2-C4-C5-C6 -62°; C4-C5-C6-O7 -4°; C5-C6-C8-O9 2°, 13.6

O=C(O)CCC(=O)C(=O)CS

1: O1-C2-O3-H12 1°; O1-C2-C4-C5 12°; C2-C4-C5-C6 -59°; C4-C5-C6-O7 -54°; C5-C6-C8-O9 22°, 0.0
2: O1-C2-O3-H12 1°; O1-C2-C4-C5 26°; C2-C4-C5-C6 -43°; C4-C5-C6-O7 138°; C5-C6-C8-O9 -16°, 1.4
3: O1-C2-O3-H12 0°; O1-C2-C4-C5 -1°; C2-C4-C5-C6 -65°; C4-C5-C6-O7 -21°; C5-C6-C8-O9 10°, 1.5
4: O1-C2-O3-H12 0°; O1-C2-C4-C5 -1°; C2-C4-C5-C6 179°; C4-C5-C6-O7 -2°; C5-C6-C8-O9 9°, 3.3